**Isomers (calculated, gas phase, 298.15 K)**

C8H10O4 (±2 kJ/mol):

| isomer | ΔH relative to the lowest isomer listed (kJ/mol) |
| --- | --- |
| CC#C[C@H](O)C(=O)CC(=O)OC | 163 |
| CC(=O)O[C@@H]1[C@H]2[C@@H](OC(C)=O)[C@@H]12 | 155 |
| CC(=O)OCC(=O)/C=C\CC=O | 65 |
| COC(=O)c1ccc(CCO)o1 | 49 |
| C=C(C)C(=O)CC(=O)CC(=O)O | 0 |

C5H5ClO3S (±1.9 kJ/mol):

| isomer | ΔH relative to the lowest isomer listed (kJ/mol) |
| --- | --- |
| CS(=O)(=O)c1ccc(Cl)o1 | 18 |
| CS(=O)(=O)c1cc(Cl)co1 | 7 |
| CS(=O)(=O)c1cocc1Cl | 0 |

C9H13N7O4S (±1.3 kJ/mol):

| isomer | ΔH relative to the lowest isomer listed (kJ/mol) |
| --- | --- |
| CN(Cn1cnnn1)[C@H]1Oc2nocc2C[C@H]1S(N)(=O)=O | 10 |
| CN(Cn1cnnn1)[C@H]1Oc2nocc2C[C@@H]1S(N)(=O)=O | 0 |

C5H11BO4 (±0.8 kJ/mol):

| isomer | ΔH relative to the lowest isomer listed (kJ/mol) |
| --- | --- |
| OC[C@H](C[C@@H]1CO1)B(O)O | 7 |
| OC[C@H](C[C@H]1CO1)B(O)O | 0 |

C14H20OSi (±1.1 kJ/mol):

| isomer | ΔH relative to the lowest isomer listed (kJ/mol) |
| --- | --- |
| C=CO[C@H](/C=C\[Si](C)(C)C)c1ccccc1 | 7 |
| C=CO[C@H](/C=C/[Si](C)(C)C)c1ccccc1 | 0 |

C8H13NOS (±0.9 kJ/mol):

| isomer | ΔH relative to the lowest isomer listed (kJ/mol) |
| --- | --- |
| CS[C@H]1C[C@@H](CO)C[C@H]1C#N | 3 |
| CS[C@H]1C[C@@H](CO)C[C@@H]1C#N | 2 |
| CS[C@H]1C[C@H](CO)C[C@@H]1C#N | 1 |
| CS[C@H]1C[C@H](CO)C[C@H]1C#N | 0 |

C11H16 (±0.9 kJ/mol):

| isomer | ΔH relative to the lowest isomer listed (kJ/mol) |
| --- | --- |
| C#CC[C@H]1C[C@H]2CCC[C@@H]1C2 | 6 |
| C#CC[C@H]1C[C@@H]2CCC[C@H]1C2 | 0 |

C9H11NO2 (±2 kJ/mol):

| isomer | ΔH relative to the lowest isomer listed (kJ/mol) |
| --- | --- |
| C#CC[C@H](CCC#N)OC(C)=O | 191 |
| CC(=O)O[C@H](C)c1ccncc1 | 17 |
| CC(=O)OCc1ccc(N)cc1 | 0 |